Reaction enthalpies from bond strengths, computed (gas phase, 298.15 K, bond dissociation enthalpies in kJ/mol, ±2 kJ/mol):

O=C1CC(CF)N1 + F (hydrogen fluoride) -> FF (fluorine) + CC1CC(=O)N1
Broken: F-C in O=C1CC(CF)N1 468, F-H in F (hydrogen fluoride) 570
Formed: F-F in FF (fluorine) 160, C-H in CC1CC(=O)N1 424
ΔH = 1038 - 584 = 454 kJ/mol

O=C1CC(CO)N1 + OO (hydrogen peroxide) -> OCO + O=C1CC(O)N1
Broken: C-C in O=C1CC(CO)N1 364, O-O in OO (hydrogen peroxide) 210
Formed: C-O in OCO 413, C-O in O=C1CC(O)N1 414
ΔH = 574 - 827 = -253 kJ/mol